## Reaction thermochemistry (computed, gas phase, 298.15 K, ±3 kJ/mol)

| reaction | type | ΔH (kJ/mol) |
| --- | --- | --- |
| S=C=NCC1CO1 + C → CC1CO1 + CN=C=S | exchange of groups with methane | 11.7 |
| COC(=O)c1cnccc1NC(C)=O + ClCl → COC(=O)c1cnccc1NC(=O)CCl + Cl | chlorination of a saturated carbon | -105.3 |